Bonds broken and formed (computed, isolated molecules, 298.15 K, bond dissociation enthalpies in kJ/mol, ±2 kJ/mol):

C#CC(N)C(=O)NCC(=O)OC + water, O → C#CC(N)C(=O)NCO + methyl formate, COC=O: ΔH 55.2 kJ/mol
  broken: C-C in C#CC(N)C(=O)NCC(=O)OC 362.0, O-H in water, O 496.4
  formed: C-O in C#CC(N)C(=O)NCO 387.3, C-H in methyl formate, COC=O 415.9